Heats of reaction, calculated (isolated molecules, 298.15 K, machine-learned potential, ±0.7 kcal/mol)

reaction,ΔH (kcal/mol),Gibbs energy of reaction (kcal/mol)
N#CCC(CO)C(=O)NCBr + O → NC(=O)CC(CO)C(=O)NCBr,-22.4,-10.8
N#CCC(CO)C(=O)NCBr + Cl → N#CCC(CO)C(=O)NCCl + Br,1.1,1.0
N#CCC(CO)C(=O)NCBr + N → N#CCC(CO)C(=O)NCN + Br,-0.3,0.4
N#CCC(CO)C(=O)NCBr → N#CCC(C=O)C(=O)NCBr + [H][H],20.0,11.1
N#CCC(CO)C(=O)NCBr + C → CC(CC#N)C(=O)NCBr + CO,6.9,4.3
N#CCC(CO)C(=O)NCBr + ClCl → N#CCC(Cl)(CO)C(=O)NCBr + Cl,-27.9,-26.8
N#CCC(CO)C(=O)NCBr + ClCl → N#CCC(C(=O)NCBr)C(O)Cl + Cl,-30.8,-29.9
N#CCC(CO)C(=O)NCBr + C → CC(CO)CC#N + O=CNCBr,9.3,6.2
N#CCNC(=O)C(C=O)CBr + C → CBr + CC(C=O)C(=O)NCC#N,2.7,1.0
N#CCNC(=O)C(C=O)CBr + O → NC(=O)CNC(=O)C(C=O)CBr,-21.5,-10.0
N#CCNC(=O)C(C=O)CBr + O → N#CCNC(=O)C(CBr)C(O)O,-9.1,2.6
N#CCNC(=O)C(C=O)CBr + ClCl → N#CCNC(=O)C(C=O)C(Cl)Br + Cl,-25.5,-24.5
N#CCNC(=O)C(C=O)CBr → C=C(C=O)C(=O)NCC#N + Br,10.3,-0.2
N#CCNC(=O)C(C=O)CBr + ClCl → N#CCNC(=O)C(Cl)(C=O)CBr + Cl,-25.8,-24.7
N#CCNC(=O)C(C=O)CBr + N → N#CCNC(=O)C(C=O)CN + Br,0.1,1.1
N#CCNC(=O)C(C=O)CBr + Cl → N#CCNC(=O)C(C=O)CCl + Br,2.1,2.1
N#CCNC(=O)CCC(F)(F)F + ClCl → N#CCNC(=O)C(Cl)CC(F)(F)F + Cl,-25.7,-24.4
N#CCNC(=O)CCC(F)(F)F + O → N#CCN + O=C(O)CCC(F)(F)F,2.9,1.4
N#CCNC(=O)CCC(F)(F)F + O → NC(=O)CNC(=O)CCC(F)(F)F,-22.9,-11.0
N#CCNC(=O)CCC(F)(F)F + C → CC#N + CNC(=O)CCC(F)(F)F,-1.7,-3.9
N#CCNC(=O)CCC(F)(F)F + C → CCCC(F)(F)F + N#CCNC=O,8.4,5.9
N#CCNC(=O)CCC(F)(F)F + ClCl → N#CCNC(=O)CC(Cl)C(F)(F)F + Cl,-24.8,-23.9
NC(=O)C(CO)C(=O)NCF + O → N + O=C(O)C(CO)C(=O)NCF,7.1,7.1
NC(=O)C(CO)C(=O)NCF → C=C(C(N)=O)C(=O)NCF + O,12.7,0.7
NC(=O)C(CO)C(=O)NCF + ClCl → NC(=O)C(C(=O)NCF)C(O)Cl + Cl,-30.5,-30.0
NC(=O)C(CO)C(=O)NCF + ClCl → NC(=O)C(CO)C(=O)NC(F)Cl + Cl,-28.8,-28.1
NC(=O)C(CO)C(=O)NCF → NC(=O)C(C=O)C(=O)NCF + [H][H],23.2,13.9
NC(=O)C(CO)C(=O)NCF + O → NC(=O)C(CO)C(=O)O + NCF,4.3,3.4
NC(=O)C(CO)C(=O)NCF + C → CC(CO)C(=O)NCF + NC=O,13.4,10.1
NC(=O)C(CO)C(=O)NCF + C → CC(CO)C(N)=O + O=CNCF,13.8,10.5
NC(=O)C(C[N+](=O)[O-])C(=O)NCS + ClCl → NC(=O)C(Cl)(C[N+](=O)[O-])C(=O)NCS + Cl,-24.0,-22.7
NC(=O)C(C[N+](=O)[O-])C(=O)NCS + 3 [H][H] → NCC(C(N)=O)C(=O)NCS + 2 O,-107.6,-104.0
NC(=O)C(C[N+](=O)[O-])C(=O)NCS + ClCl → NC(=O)C(C(=O)NCS)C(Cl)[N+](=O)[O-] + Cl,-21.2,-20.4
NC(=O)C(C[N+](=O)[O-])C(=O)NCS + O → NC(=O)C(C[N+](=O)[O-])C(=O)O + NCS,7.9,5.8
NC(=O)C(C[N+](=O)[O-])C(=O)NCS + C → CC(C[N+](=O)[O-])C(=O)NCS + NC=O,8.3,5.7
NC(=O)C(C[N+](=O)[O-])C(=O)NCS + C → CC(C(N)=O)C(=O)NCS + C[N+](=O)[O-],3.3,-0.1
NC(=O)C(C[N+](=O)[O-])C(=O)NCS + O → N + O=C(O)C(C[N+](=O)[O-])C(=O)NCS,2.2,2.6
NC(=O)CC(C(=O)NCC(=O)O)C1CC1 + CN → CNC(=O)CNC(=O)C(CC(N)=O)C1CC1 + O,-9.3,-8.1
NC(=O)CC(C(=O)NCC(=O)O)C1CC1 → CNC(=O)C(CC(N)=O)C1CC1 + O=C=O,-4.4,-16.0
NC(=O)CC(C(=O)NCC(=O)O)C1CC1 + [H][H] → CC(C)C(CC(N)=O)C(=O)NCC(=O)O,-33.6,-25.7
NC(=O)CC(C(=O)NCC(=O)O)C1CC1 + C → CCC(N)=O + O=C(O)CNC(=O)CC1CC1,7.8,3.2
NC(=O)CC(C(=O)NCC(=O)O)C1CC1 + O → NC(=O)CC(C(=O)O)C1CC1 + NCC(=O)O,9.2,6.8
NC(=O)CC(C(=O)NCC(=O)O)C1CC1 + ClCl → NC(=O)CC(C(=O)NC(Cl)C(=O)O)C1CC1 + Cl,-24.6,-23.5
NC(=O)CC(C(=O)NCC(=O)O)C1CC1 + [H][H] → CCCC(CC(N)=O)C(=O)NCC(=O)O,-34.8,-25.9
NC(=O)CC(C(=O)NCC(=O)O)C1CC1 + C → CCNC(=O)C(CC(N)=O)C1CC1 + O=CO,9.8,6.7